Calculated electron affinities of radicals (gas phase, 298.15 K, ±0.5 kcal/mol)

radical	anion	electron affinity (kcal/mol)
[CH2]C(=O)COC(=O)CC(C)=O	[CH2-]C(=O)COC(=O)CC(C)=O	55.8
CC(=O)[CH]OC(=O)CC(C)=O	CC(=O)[CH-]OC(=O)CC(C)=O	51.6
CC(=O)[CH]C(=O)OCC(C)=O	CC(=O)[CH-]C(=O)OCC(C)=O	71.8
[CH2]C(=O)CC(=O)OCC(C)=O	[CH2-]C(=O)CC(=O)OCC(C)=O	56.2
[CH2]C(=O)CNC(=O)NCC(N)=O	[CH2-]C(=O)CNC(=O)NCC(N)=O	69.3
CC(=O)[CH]NC(=O)NCC(N)=O	CC(=O)[CH-]NC(=O)NCC(N)=O	57.1
CC(=O)C[N]C(=O)NCC(N)=O	CC(=O)C[N-]C(=O)NCC(N)=O	75.1
CC(=O)CNC(=O)[N]CC(N)=O	CC(=O)CNC(=O)[N-]CC(N)=O	73.6
CC(=O)CNC(=O)N[CH]C(N)=O	CC(=O)CNC(=O)N[CH-]C(N)=O	36.8
CC(=O)CNC(=O)NCC([NH])=O	CC(=O)CNC(=O)NCC([NH-])=O	79.4